Computed bonds broken and formed (isolated molecules, 298.15 K, bond dissociation enthalpies in kcal/mol, ±0.5 kcal/mol)

OC1CCCC(Cl)N1 + Cl → ClCl + OC1CCCCN1; broken Cl-C in OC1CCCC(Cl)N1 83.3, Cl-H in Cl 103.0; formed Cl-Cl in ClCl 57.8, C-H in OC1CCCCN1 92.1; ΔH 186.3 - 149.9 = 36.4 kcal/mol